# Computed enthalpies of homolysis (gas phase, 298.15 K, from a machine-learned potential, ±0.5 kcal/mol)

## N#CCC(O)C(O)CF

| bond | radicals formed | enthalpy of homolysis (kcal/mol) |
| --- | --- | --- |
| C-C | [C]#N + [CH2]C(O)C(O)CF | 121.0 |
| C-F | [CH2]C(O)C(O)CC#N + fluorine atom ([F]) | 113.5 |
| O-H | N#CCC(O)C([O])CF + hydrogen atom ([H]) | 109.1 |
| O-H | N#CCC([O])C(O)CF + hydrogen atom ([H]) | 108.6 |
| C-H | N#CCC(O)C(O)[CH]F + hydrogen atom ([H]) | 101.4 |
| C-O | N#CC[CH]C(O)CF + hydroxyl radical ([OH]) | 97.9 |
| C-O | N#CCC(O)[CH]CF + hydroxyl radical ([OH]) | 97.6 |
| C-H | N#CC[C](O)C(O)CF + hydrogen atom ([H]) | 96.1 |
| C-H | N#CCC(O)[C](O)CF + hydrogen atom ([H]) | 95.6 |
| C-H | N#C[CH]C(O)C(O)CF + hydrogen atom ([H]) | 94.9 |
| C-C | N#CCC(O)[CH]O + [CH2]F | 89.4 |
| C-C | N#CC[CH]O + O[CH]CF | 85.5 |
| C-C | [CH2]C#N + O[CH]C(O)CF | 79.8 |

## NC1COC([N+](=O)[O-])C1

| bond | radicals formed | enthalpy of homolysis (kcal/mol) |
| --- | --- | --- |
| N-H | [NH]C1COC([N+](=O)[O-])C1 + hydrogen atom ([H]) | 101.9 |
| C-H | NC1[CH]C([N+](=O)[O-])OC1 + hydrogen atom ([H]) | 99.1 |
| C-H | NC1[CH]OC([N+](=O)[O-])C1 + hydrogen atom ([H]) | 96.4 |
| C-H | N[C]1COC([N+](=O)[O-])C1 + hydrogen atom ([H]) | 92.1 |
| C-H | NC1CO[C]([N+](=O)[O-])C1 + hydrogen atom ([H]) | 91.6 |
| C-N | amino radical ([NH2]) + O=[N+]([O-])C1C[CH]CO1 | 85.0 |
| C-N | NC1C[CH]OC1 + O=[N+][O-] | 59.5 |